# Bond strengths, calculated (gas phase, 298.15 K, some bonds left out, ±0.02 eV)

## OCCC1=CCCC1

bond: radicals formed; bond dissociation enthalpy (eV)
C-C: [CH2]O + [CH2]C1=CCCC1; 3.178
C-H: OCCC1=C[CH]CC1 + [H] (hydrogen atom); 3.670
C-H: OCCC1=CCC[CH]1 + [H] (hydrogen atom); 3.692
C-H: OC[CH]C1=CCCC1 + [H] (hydrogen atom); 3.780
C-H: O[CH]CC1=CCCC1 + [H] (hydrogen atom); 4.113
C-O: [OH] (hydroxyl radical) + [CH2]CC1=CCCC1; 4.153
C-H: OCCC1=CC[CH]C1 + [H] (hydrogen atom); 4.229
O-H: [O]CCC1=CCCC1 + [H] (hydrogen atom); 4.605
C-C: [CH2]CO + [C]1=CCCC1; 4.619
C-H: OCCC1=[C]CCC1 + [H] (hydrogen atom); 4.933

## CNCc1nnno1

C-N: C[NH] + [CH2]c1nnno1; 3.228
C-H: CN[CH]c1nnno1 + [H] (hydrogen atom); 3.372
C-N: [CH3] (methyl radical) + [NH]Cc1nnno1; 3.623
C-H: [CH2]NCc1nnno1 + [H] (hydrogen atom); 4.075
N-H: C[N]Cc1nnno1 + [H] (hydrogen atom); 4.179

## OCC1CN1[SiH3]

Si-H: OCC1CN1[SiH2] + [H] (hydrogen atom); 3.967
C-H: O[CH]C1CN1[SiH3] + [H] (hydrogen atom); 4.003
N-Si: OCC1C[N]1 + [SiH3]; 4.027
C-C: [CH2]O + [SiH3]N1[CH]C1; 4.056
C-O: [OH] (hydroxyl radical) + [CH2]C1CN1[SiH3]; 4.083
C-H: OC[C]1CN1[SiH3] + [H] (hydrogen atom); 4.499
C-H: OCC1[CH]N1[SiH3] + [H] (hydrogen atom); 4.505
O-H: [O]CC1CN1[SiH3] + [H] (hydrogen atom); 4.662

## c1ccn(C2CO2)c1

C-N: C1=C[N]C=C1 + [CH]1CO1; 3.760
C-H: c1ccn([C]2CO2)c1 + [H] (hydrogen atom); 4.408
C-H: [CH]1OC1n1cccc1 + [H] (hydrogen atom); 4.447
C-H: [c]1ccn(C2CO2)c1 + [H] (hydrogen atom); 5.174
C-H: [c]1cccn1C1CO1 + [H] (hydrogen atom); 5.206